# Reaction enthalpies from bond strengths (computed, gas phase, 298.15 K, bond dissociation enthalpies in kJ/mol, ±2 kJ/mol)

NCCC(=O)NCC(F)(F)F + OO → O=C(CO)NCC(F)(F)F + NCO: ΔH -215.1 kJ/mol
  broken: C-C in NCCC(=O)NCC(F)(F)F 345.0, O-O in OO 209.5
  formed: C-O in O=C(CO)NCC(F)(F)F 383.0, C-O in NCO 386.6